Computed conformers (isolated molecules, atoms numbered as in the SMILES, hydrogens last, from a machine-learned potential, ±0.4 kJ/mol)

O=C[C@@H]1CCC[C@@H](/C=N\[C@@]2(NC(=O)c3cnncn3)COCN2)C1:

conformer: shape, ΔE (kJ/mol)
- 1: O1-C2-C3-C4 -12°; C6-C7-C8-N9 -122°; C8-N9-C10-N11 -178°; N9-C10-N11-C12 67°; C10-N11-C12-O13 14°; C2 on C3 axial; C8 on C7 equatorial, 0.0
- 2: O1-C2-C3-C4 128°; C6-C7-C8-N9 -119°; C8-N9-C10-N11 65°; N9-C10-N11-C12 -172°; C10-N11-C12-O13 -2°; C2 on C3 axial; C8 on C7 equatorial; hydrogen bond N23-H···O13 2.18 Å, 1.5
- 3: O1-C2-C3-C4 128°; C6-C7-C8-N9 -139°; C8-N9-C10-N11 -56°; N9-C10-N11-C12 110°; C10-N11-C12-O13 2°; C2 on C3 equatorial; C8 on C7 axial, 12.6
- 4: O1-C2-C3-C4 2°; C6-C7-C8-N9 -105°; C8-N9-C10-N11 174°; N9-C10-N11-C12 -72°; C10-N11-C12-O13 -14°; C2 on C3 equatorial; C8 on C7 axial; hydrogen bond N23-H···O13 2.10 Å, 16.4
- 5: O1-C2-C3-C4 7°; C6-C7-C8-N9 -116°; C8-N9-C10-N11 65°; N9-C10-N11-C12 -174°; C10-N11-C12-O13 1°; hydrogen bond N23-H···O13 2.16 Å, 24.7

O=C[C@@H]1CCC[C@@H](/C=N\[C@]2(NC(=O)c3cnncn3)COCN2)C1:

- 1: O1-C2-C3-C4 -117°; C6-C7-C8-N9 -137°; C8-N9-C10-N11 -164°; N9-C10-N11-C12 177°; C10-N11-C12-O13 -2°; C2 on C3 equatorial; C8 on C7 axial, 0.0
- 2: O1-C2-C3-C4 2°; C6-C7-C8-N9 -133°; C8-N9-C10-N11 -50°; N9-C10-N11-C12 -65°; C10-N11-C12-O13 0°; C2 on C3 equatorial; C8 on C7 axial, 3.6
- 3: O1-C2-C3-C4 127°; C6-C7-C8-N9 -116°; C8-N9-C10-N11 -47°; N9-C10-N11-C12 -68°; C10-N11-C12-O13 5°, 6.1
- 4: O1-C2-C3-C4 124°; C6-C7-C8-N9 -110°; C8-N9-C10-N11 68°; N9-C10-N11-C12 -107°; C10-N11-C12-O13 3°, 14.6
- 5: O1-C2-C3-C4 -138°; C6-C7-C8-N9 -129°; C8-N9-C10-N11 -52°; N9-C10-N11-C12 -69°; C10-N11-C12-O13 -4°, 15.8

O=C[C@@H]1CCC[C@H](CO)[C@@H]1O:

- 1: O1-C2-C3-C4 118°; C6-C7-C8-O9 -53°; C7-C8-O9-H23 -49°; C7-C10-O11-H25 175°; C2 on C3 equatorial; C8 on C7 equatorial; O11 on C10 axial; hydrogen bond O9-H···O11 1.98 Å; hydrogen bond O11-H···O1 2.06 Å, 0.0
- 2: O1-C2-C3-C4 117°; C6-C7-C8-O9 -175°; C7-C8-O9-H23 79°; C7-C10-O11-H25 178°; C2 on C3 equatorial; C8 on C7 equatorial; O11 on C10 axial; hydrogen bond O11-H···O1 2.05 Å, 4.9
- 3: O1-C2-C3-C4 117°; C6-C7-C8-O9 172°; C7-C8-O9-H23 169°; C7-C10-O11-H25 173°; C2 on C3 equatorial; C8 on C7 equatorial; O11 on C10 axial; hydrogen bond O11-H···O1 2.12 Å, 7.1
- 4: O1-C2-C3-C4 118°; C6-C7-C8-O9 66°; C7-C8-O9-H23 -81°; C7-C10-O11-H25 174°; C2 on C3 equatorial; C8 on C7 equatorial; O11 on C10 axial; hydrogen bond O11-H···O1 2.11 Å, 10.1
- 5: O1-C2-C3-C4 118°; C6-C7-C8-O9 174°; C7-C8-O9-H23 -70°; C7-C10-O11-H25 173°; C2 on C3 equatorial; C8 on C7 equatorial; O11 on C10 axial; hydrogen bond O11-H···O1 2.13 Å, 10.2

O=C[C@@H]1CCC[C@H](CO)[C@H]1O:

- 1: O1-C2-C3-C4 129°; C6-C7-C8-O9 165°; C7-C8-O9-H23 48°; C7-C10-O11-H25 -174°; C2 on C3 equatorial; C8 on C7 equatorial; O11 on C10 equatorial; hydrogen bond O9-H···O11 1.97 Å; hydrogen bond O11-H···O1 2.07 Å, 0.0
- 2: O1-C2-C3-C4 130°; C6-C7-C8-O9 -59°; C7-C8-O9-H23 -163°; C7-C10-O11-H25 -173°; C2 on C3 equatorial; C8 on C7 equatorial; O11 on C10 equatorial; hydrogen bond O11-H···O1 2.13 Å, 8.4
- 3: O1-C2-C3-C4 129°; C6-C7-C8-O9 58°; C7-C8-O9-H23 171°; C7-C10-O11-H25 -175°; C2 on C3 equatorial; C8 on C7 equatorial; O11 on C10 equatorial; hydrogen bond O11-H···O1 2.11 Å, 9.3
- 4: O1-C2-C3-C4 1°; C6-C7-C8-O9 176°; C7-C8-O9-H23 -73°; C7-C10-O11-H25 -44°; C2 on C3 equatorial; C8 on C7 equatorial; O11 on C10 equatorial; hydrogen bond O11-H···O9 1.94 Å, 10.3
- 5: O1-C2-C3-C4 128°; C6-C7-C8-O9 60°; C7-C8-O9-H23 -72°; C7-C10-O11-H25 -174°; C2 on C3 equatorial; C8 on C7 equatorial; O11 on C10 equatorial; hydrogen bond O11-H···O1 2.12 Å, 12.2

O=C[C@@H]1CCC[C@@H](CSc2cnnc3ccccc23)C1:

- 1: O1-C2-C3-C4 134°; C6-C7-C8-S9 -62°; C7-C8-S9-C10 -57°; C8-S9-C10-C11 112°; C2 on C3 axial; C8 on C7 equatorial, 0.0
- 2: O1-C2-C3-C4 135°; C6-C7-C8-S9 -60°; C7-C8-S9-C10 -58°; C8-S9-C10-C11 111°; C2 on C3 axial; C8 on C7 equatorial, 0.1
- 3: O1-C2-C3-C4 -6°; C6-C7-C8-S9 -173°; C7-C8-S9-C10 -94°; C8-S9-C10-C11 120°; C2 on C3 axial; C8 on C7 equatorial, 3.9
- 4: O1-C2-C3-C4 -7°; C6-C7-C8-S9 63°; C7-C8-S9-C10 85°; C8-S9-C10-C11 50°; C2 on C3 axial; C8 on C7 equatorial, 4.0
- 5: O1-C2-C3-C4 122°; C6-C7-C8-S9 -61°; C7-C8-S9-C10 -61°; C8-S9-C10-C11 110°; C2 on C3 equatorial; C8 on C7 axial, 6.1

O=C[C@@H]1CCC[C@@](Cl)(/C=N\O)S1:

- 1: O1-C2-C3-C4 -16°; C6-C7-C9-N10 58°; C9-N10-O11-H22 178°; C2 on C3 axial; Cl8 on C7 axial; C9 on C7 equatorial, 0.0
- 2: O1-C2-C3-C4 -15°; C6-C7-C9-N10 180°; C9-N10-O11-H22 180°; C2 on C3 axial; Cl8 on C7 axial; C9 on C7 equatorial, 2.4
- 3: O1-C2-C3-C4 -4°; C6-C7-C9-N10 -29°; C9-N10-O11-H22 -179°; C2 on C3 equatorial; Cl8 on C7 equatorial; C9 on C7 axial, 8.1
- 4: O1-C2-C3-C4 123°; C6-C7-C9-N10 -26°; C9-N10-O11-H22 -179°; C2 on C3 equatorial; Cl8 on C7 equatorial; C9 on C7 axial, 10.2